Conformers, computed (isolated molecules, atoms numbered as in the SMILES, hydrogens last, ±0.4 kJ/mol)

**C#CC/C=C/N(C)COc1ccccc1**

conformer: shape, energy above the lowest (kJ/mol)
- 1: C2-C3-C4-C5 3°; C4-C5-N6-C7 9°; C5-N6-C8-O9 -76°; N6-C8-O9-C10 -178°; C8-O9-C10-C11 -2°, 0.0
- 2: C2-C3-C4-C5 118°; C4-C5-N6-C7 -8°; C5-N6-C8-O9 75°; N6-C8-O9-C10 178°; C8-O9-C10-C11 2°, 1.9
- 3: C2-C3-C4-C5 -124°; C4-C5-N6-C7 -9°; C5-N6-C8-O9 75°; N6-C8-O9-C10 176°; C8-O9-C10-C11 3°, 2.4
- 4: C2-C3-C4-C5 -3°; C4-C5-N6-C7 -144°; C5-N6-C8-O9 -72°; N6-C8-O9-C10 -179°; C8-O9-C10-C11 179°, 5.1

**C#CC/C=C\N(C)COc1ccccc1**

- 1: C2-C3-C4-C5 -92°; C4-C5-N6-C7 -147°; C5-N6-C8-O9 -84°; N6-C8-O9-C10 -177°; C8-O9-C10-C11 -8°, 0.0
- 2: C2-C3-C4-C5 101°; C4-C5-N6-C7 156°; C5-N6-C8-O9 -93°; N6-C8-O9-C10 70°; C8-O9-C10-C11 -153°, 2.4
- 3: C2-C3-C4-C5 -152°; C4-C5-N6-C7 148°; C5-N6-C8-O9 80°; N6-C8-O9-C10 178°; C8-O9-C10-C11 180°, 4.7
- 4: C2-C3-C4-C5 -161°; C4-C5-N6-C7 13°; C5-N6-C8-O9 -79°; N6-C8-O9-C10 -176°; C8-O9-C10-C11 -3°, 8.9
- 5: C2-C3-C4-C5 -140°; C4-C5-N6-C7 7°; C5-N6-C8-O9 -78°; N6-C8-O9-C10 -178°; C8-O9-C10-C11 179°, 9.0

**CS[C@]12CCc3c[nH]cc3C[C@@H]1C[C@@H](CCCc1nc[nH]n1)C2**

- 1: C1-S2-C3-C4 -54°; C13-C14-C15-C16 -68°; C14-C15-C16-C17 177°; C15-C16-C17-C18 -62°; C16-C17-C18-N19 -54°, 0.0
- 2: C1-S2-C3-C4 -53°; C13-C14-C15-C16 -70°; C14-C15-C16-C17 170°; C15-C16-C17-C18 -64°; C16-C17-C18-N19 -52°, 0.1
- 3: C1-S2-C3-C4 -53°; C13-C14-C15-C16 -70°; C14-C15-C16-C17 178°; C15-C16-C17-C18 -179°; C16-C17-C18-N19 65°, 1.8
- 4: C1-S2-C3-C4 -53°; C13-C14-C15-C16 -67°; C14-C15-C16-C17 -67°; C15-C16-C17-C18 -177°; C16-C17-C18-N19 -134°, 7.3
- 5: C1-S2-C3-C4 -53°; C13-C14-C15-C16 -80°; C14-C15-C16-C17 72°; C15-C16-C17-C18 65°; C16-C17-C18-N19 -97°, 7.6

**COC(=O)C1COOC1**

- 1: C1-O2-C3-O4 0°; O2-C3-C5-C6 -171°, 0.0
- 2: C1-O2-C3-O4 0°; O2-C3-C5-C6 53°, 2.1

**C=C(/C=C/NC(C)=O)C(=O)O**

- 1: C1-C2-C3-C4 180°; C3-C4-N5-C6 -180°; C4-N5-C6-C7 0°; C1-C2-C9-O10 -179°; C2-C9-O11-H20 -180°, 0.0
- 2: C1-C2-C3-C4 28°; C3-C4-N5-C6 -176°; C4-N5-C6-C7 177°; C1-C2-C9-O10 174°; C2-C9-O11-H20 180°, 1.1
- 3: C1-C2-C3-C4 -180°; C3-C4-N5-C6 -179°; C4-N5-C6-C7 177°; C1-C2-C9-O10 -178°; C2-C9-O11-H20 -180°, 1.8
- 4: C1-C2-C3-C4 180°; C3-C4-N5-C6 0°; C4-N5-C6-C7 -177°; C1-C2-C9-O10 180°; C2-C9-O11-H20 180°, 3.7
- 5: C1-C2-C3-C4 -174°; C3-C4-N5-C6 -180°; C4-N5-C6-C7 177°; C1-C2-C9-O10 17°; C2-C9-O11-H20 179°, 6.1

**C=C(/C=C\NC(C)=O)C(=O)O**

- 1: C1-C2-C3-C4 179°; C3-C4-N5-C6 -179°; C4-N5-C6-C7 -177°; C1-C2-C9-O10 177°; C2-C9-O11-H20 179°; hydrogen bond N5-H···O10 1.82 Å, 0.0
- 2: C1-C2-C3-C4 38°; C3-C4-N5-C6 178°; C4-N5-C6-C7 -177°; C1-C2-C9-O10 173°; C2-C9-O11-H20 180°, 11.3
- 3: C1-C2-C3-C4 -41°; C3-C4-N5-C6 -177°; C4-N5-C6-C7 173°; C1-C2-C9-O10 5°; C2-C9-O11-H20 179°, 11.9
- 4: C1-C2-C3-C4 176°; C3-C4-N5-C6 -177°; C4-N5-C6-C7 0°; C1-C2-C9-O10 175°; C2-C9-O11-H20 179°; hydrogen bond N5-H···O10 1.84 Å, 13.2
- 5: C1-C2-C3-C4 36°; C3-C4-N5-C6 179°; C4-N5-C6-C7 5°; C1-C2-C9-O10 173°; C2-C9-O11-H20 180°, 16.2